Effects of one substituent (calculated, isolated molecules, 298.15 K, ±0.6 kcal/mol):

Bond dissociation enthalpy:

substituent	molecule	product	bond dissociation enthalpy (kcal/mol)
tert-butyl	CN(C)c1ccc2c(C(C)(C)C)c[nH]c2c1	CN(C)c1[c]cc2c(C(C)(C)C)c[nH]c2c1 + [H]	111.1
dimethylamino	CN(C)c1ccc2c(N(C)C)c[nH]c2c1	CN(C)c1[c]cc2c(N(C)C)c[nH]c2c1 + [H]	111.2
chloro	CN(C)c1ccc2c(Cl)c[nH]c2c1	CN(C)c1[c]cc2c(Cl)c[nH]c2c1 + [H]	111.4
carbamoyl	CN(C)c1ccc2c(C(N)=O)c[nH]c2c1	CN(C)c1[c]cc2c(C(N)=O)c[nH]c2c1 + [H]	111.4
hydroxymethyl	CN(C)c1ccc2c(CO)c[nH]c2c1	CN(C)c1[c]cc2c(CO)c[nH]c2c1 + [H]	111.5
mercapto	CN(C)c1ccc2c(S)c[nH]c2c1	CN(C)c1[c]cc2c(S)c[nH]c2c1 + [H]	111.5
amino	CN(C)c1ccc2c(N)c[nH]c2c1	CN(C)c1[c]cc2c(N)c[nH]c2c1 + [H]	111.6
acetoxy	CC(=O)Oc1c[nH]c2cc(N(C)C)ccc12	CC(=O)Oc1c[nH]c2cc(N(C)C)[c]cc12 + [H]	111.6

substituent	molecule	product	bond dissociation enthalpy (kcal/mol)
amino	CC(=O)Nc1cccc(NCN)c1	CC(=O)Nc1[c]c(NCN)ccc1 + [H]	110.8
tert-butyl	CC(=O)Nc1cccc(NCC(C)(C)C)c1	CC(=O)Nc1[c]c(NCC(C)(C)C)ccc1 + [H]	111.7
phenyl	CC(=O)Nc1cccc(NCc2ccccc2)c1	CC(=O)Nc1[c]c(NCc2ccccc2)ccc1 + [H]	111.7
isopropyl	CC(=O)Nc1cccc(NCC(C)C)c1	CC(=O)Nc1[c]c(NCC(C)C)ccc1 + [H]	112.1
methoxy	COCNc1cccc(NC(C)=O)c1	COCNc1[c]c(NC(C)=O)ccc1 + [H]	112.2
dimethylamino	CC(=O)Nc1cccc(NCN(C)C)c1	CC(=O)Nc1[c]c(NCN(C)C)ccc1 + [H]	112.4
methoxycarbonyl	COC(=O)CNc1cccc(NC(C)=O)c1	COC(=O)CNc1[c]c(NC(C)=O)ccc1 + [H]	112.8
ethyl	CCCNc1cccc(NC(C)=O)c1	CCCNc1[c]c(NC(C)=O)ccc1 + [H]	113.7

Loss of hydrogen from the alcohol:

substituent	molecule	product	reaction enthalpy (kcal/mol)
vinyl	C=CCC(O)CN	C=CCC(=O)CN + [H][H]	16.3
phenyl	NCC(O)Cc1ccccc1	NCC(=O)Cc1ccccc1 + [H][H]	16.4
cyclopropyl	NCC(O)CC1CC1	NCC(=O)CC1CC1 + [H][H]	16.6
acetyl	CC(=O)CC(O)CN	CC(=O)CC(=O)CN + [H][H]	17.3
methoxy	COCC(O)CN	COCC(=O)CN + [H][H]	17.5
fluoro	NCC(O)CF	NCC(=O)CF + [H][H]	18.2
trifluoromethyl	NCC(O)CC(F)(F)F	NCC(=O)CC(F)(F)F + [H][H]	18.8
methoxycarbonyl	COC(=O)CC(O)CN	COC(=O)CC(=O)CN + [H][H]	18.8